Computed bonds broken and formed (isolated molecules, 298.15 K, bond dissociation enthalpies in kcal/mol, ±0.5 kcal/mol)

C=CCNc1cccc(C2CC2)c1 + [H][H] (hydrogen) → C=CCN + c1ccc(C2CC2)cc1 (cyclopropylbenzene)
Broken: N-C in C=CCNc1cccc(C2CC2)c1 100.6, H-H in [H][H] (hydrogen) 104.1
Formed: N-H in C=CCN 100.4, C-H in c1ccc(C2CC2)cc1 (cyclopropylbenzene) 112.4
ΔH = 204.7 - 212.8 = -8.1 kcal/mol

N#CCCC=N + ClCl (chlorine) → N=CCCl + N#CCCl
Broken: C-C in N#CCCC=N 73.7, Cl-Cl in ClCl (chlorine) 57.8
Formed: C-Cl in N=CCCl 72.8, C-Cl in N#CCCl 71.1
ΔH = 131.5 - 143.9 = -12.4 kcal/mol

COOC1CCCC(C(N)=O)C1 + ClCl (chlorine) → NC(=O)Cl + COOC1CCCC(Cl)C1
Broken: C-C in COOC1CCCC(C(N)=O)C1 86.7, Cl-Cl in ClCl (chlorine) 57.8
Formed: C-Cl in NC(=O)Cl 84.4, C-Cl in COOC1CCCC(Cl)C1 85.8
ΔH = 144.5 - 170.2 = -25.7 kcal/mol

NCc1coc(CO)n1 + [H][H] (hydrogen) → NCc1cocn1 + CO (methanol)
Broken: C-C in NCc1coc(CO)n1 108.1, H-H in [H][H] (hydrogen) 104.1
Formed: C-H in NCc1cocn1 118.6, C-H in CO (methanol) 96.0
ΔH = 212.2 - 214.6 = -2.4 kcal/mol